Computed bonds broken and formed (gas phase, 298.15 K, bond dissociation enthalpies in kJ/mol, ±3 kJ/mol)

CC(=O)CNc1cccc(-c2ccccc2)c1 + chloromethane (CCl) → methane (C) + CC(=O)CNc1cccc(-c2ccc(Cl)cc2)c1; broken H-C in CC(=O)CNc1cccc(-c2ccccc2)c1 472.3, C-Cl in chloromethane (CCl) 349.7; formed H-C in methane (C) 438.0, C-Cl in CC(=O)CNc1cccc(-c2ccc(Cl)cc2)c1 406.9; ΔH 822.0 - 844.9 = -22.9 kJ/mol